Effects of one substituent, calculated (isolated molecules, 298.15 K, from a machine-learned potential, ±0.5 kcal/mol):

**Bond dissociation enthalpy**

{"substituent": "H", "molecule": "C#Cc1cccc(C(=O)OC)c1", "product": "C#Cc1[c]c(C(=O)OC)ccc1 + [H]", "bond_dissociation_enthalpy_kcal_per_mol": 115.0}
{"substituent": "mercapto", "molecule": "C#Cc1cccc(C(=O)OCS)c1", "product": "C#Cc1[c]c(C(=O)OCS)ccc1 + [H]", "bond_dissociation_enthalpy_kcal_per_mol": 115.1}
{"substituent": "methoxy", "molecule": "C#Cc1cccc(C(=O)OCOC)c1", "product": "C#Cc1[c]c(C(=O)OCOC)ccc1 + [H]", "bond_dissociation_enthalpy_kcal_per_mol": 115.2}
{"substituent": "ethynyl", "molecule": "C#CCOC(=O)c1cccc(C#C)c1", "product": "C#CCOC(=O)c1[c]c(C#C)ccc1 + [H]", "bond_dissociation_enthalpy_kcal_per_mol": 115.2}
{"substituent": "cyano", "molecule": "C#Cc1cccc(C(=O)OCC#N)c1", "product": "C#Cc1[c]c(C(=O)OCC#N)ccc1 + [H]", "bond_dissociation_enthalpy_kcal_per_mol": 115.3}

**Hydrolysis of the C(=O)-N bond with O**

{"substituent": "tert-butyl", "molecule": "CC(C)(C)N(C(=O)O)C(=O)O", "product": "CC(C)(C)NC(=O)O + O=C(O)O", "reaction_enthalpy_kcal_per_mol": -10.2}
{"substituent": "propargyl", "molecule": "C#CCN(C(=O)O)C(=O)O", "product": "C#CCNC(=O)O + O=C(O)O", "reaction_enthalpy_kcal_per_mol": 0.5}
{"substituent": "H", "molecule": "O=C(O)NC(=O)O", "product": "NC(=O)O + O=C(O)O", "reaction_enthalpy_kcal_per_mol": 1.2}
{"substituent": "ethyl", "molecule": "CCN(C(=O)O)C(=O)O", "product": "CCNC(=O)O + O=C(O)O", "reaction_enthalpy_kcal_per_mol": 1.7}
{"substituent": "dimethylamino", "molecule": "CN(C)N(C(=O)O)C(=O)O", "product": "CN(C)NC(=O)O + O=C(O)O", "reaction_enthalpy_kcal_per_mol": 4.9}

**Loss of hydrogen from the alcohol**

{"substituent": "H", "molecule": "COC(=O)C(O)C(C)=O", "product": "COC(=O)C(=O)C(C)=O + [H][H]", "reaction_enthalpy_kcal_per_mol": 26.8}
{"substituent": "acetamido", "molecule": "COC(=O)C(O)C(=O)CNC(C)=O", "product": "COC(=O)C(=O)C(=O)CNC(C)=O + [H][H]", "reaction_enthalpy_kcal_per_mol": 27.7}
{"substituent": "4-aminophenyl", "molecule": "COC(=O)C(O)C(=O)Cc1ccc(N)cc1", "product": "COC(=O)C(=O)C(=O)Cc1ccc(N)cc1 + [H][H]", "reaction_enthalpy_kcal_per_mol": 28.3}
{"substituent": "4-chlorophenyl", "molecule": "COC(=O)C(O)C(=O)Cc1ccc(Cl)cc1", "product": "COC(=O)C(=O)C(=O)Cc1ccc(Cl)cc1 + [H][H]", "reaction_enthalpy_kcal_per_mol": 28.4}
{"substituent": "acetoxy", "molecule": "COC(=O)C(O)C(=O)COC(C)=O", "product": "COC(=O)C(=O)C(=O)COC(C)=O + [H][H]", "reaction_enthalpy_kcal_per_mol": 29.6}